A distorted molecule, calculated positions (Å) and forces (eV/Å, ±0.009). Atoms in the order of the SMILES, hydrogens last

COC(=O)/C(C)=C/[S@](C)=O

Energy above the relaxed shape: 4.258 eV

Positions:
C1 0.053 3.084 1.575
O2 -0.201 1.850 0.894
C3 0.615 0.849 1.246
O4 1.503 0.965 2.056
C5 0.631 -0.416 0.801
C6 1.246 -1.562 0.898
C7 -0.684 -0.498 -0.334
S8 -1.184 -1.977 -1.184
C9 -0.681 -1.402 -2.813
O10 -2.664 -1.969 -1.173
H11 -0.095 2.959 2.644
H12 -0.661 3.791 1.169
H13 1.072 3.413 1.392
H14 0.923 -2.495 0.447
H15 1.286 -1.675 1.980
H16 2.260 -1.339 0.569
H17 -1.332 0.348 -0.529
H18 -0.989 -2.167 -3.521
H19 -1.194 -0.465 -3.024
H20 0.400 -1.274 -2.833

Forces:
C1 0.102 -0.101 0.091
O2 -0.229 -0.648 -0.435
C3 1.586 2.561 2.202
O4 1.738 2.002 2.273
C5 -13.673 2.263 -10.630
C6 5.395 -5.268 2.568
C7 3.973 -0.151 3.091
S8 0.172 0.368 0.344
C9 0.053 -0.004 -0.054
O10 -0.073 -0.063 -0.031
H11 0.004 0.020 0.002
H12 -0.001 -0.055 -0.022
H13 0.006 0.020 0.000
H14 -0.558 0.539 -0.237
H15 0.789 -0.900 0.449
H16 0.706 -0.683 0.215
H17 0.030 0.111 0.170
H18 -0.002 -0.009 -0.002
H19 0.003 0.000 0.011
H20 -0.021 0.000 -0.006